Computed electron affinities of radicals (isolated molecules, 298.15 K, ±0.018 eV):

{"radical": "[NH]c1cc(Cl)ccn1", "anion": "[NH-]c1cc(Cl)ccn1", "electron_affinity_ev": 2.358}
{"radical": "[NH]c1ccn[nH]1", "anion": "[NH-]c1ccn[nH]1", "electron_affinity_ev": 1.585}
{"radical": "NC1=CC=N[N]1", "anion": "Nc1ccn[n-]1", "electron_affinity_ev": 2.212}